# Geometry, calculated (gas phase, Å, at the energy minimum)

21
C7H10N2O2
C 1.6228 -2.2948 -0.1292
C -2.4362 3.0232 -0.5968
H 3.7339 -2.3289 -0.3934
H -2.2579 4.6008 -2.2141
H 1.3979 -0.8099 1.3830
C 1.3585 -0.8670 0.2912
N 0.0822 -0.4387 -0.2091
C 2.9805 -2.8447 0.2024
C -0.5631 0.5836 0.4339
H 3.2181 -2.6666 1.2506
C -2.5533 1.9754 0.4231
H -3.6054 1.7665 0.6089
H -0.4604 -1.1789 -0.6288
H -2.1208 0.3770 -0.8526
H 3.0105 -3.9073 -0.0144
H -2.1029 2.3132 1.3533
O 0.7761 -2.9451 -0.7031
C -2.3465 3.8570 -1.4621
N -1.8811 0.7439 0.0533
H 2.1703 -0.2336 -0.0745
O -0.0231 1.2750 1.2783

Structure: C#CCNC(=O)NCC(C)=O

16
C5H7FN2O
C 1.2267 0.4189 -0.3899
H 0.3144 1.5096 1.8415
C -0.4432 1.3322 1.0814
H -3.6991 0.4037 2.6368
H 1.4267 -2.4853 -2.0266
N 1.5843 -0.6012 -1.2540
H -0.7045 -0.2306 -0.2972
H -0.5550 2.2624 0.5206
H 2.3537 -0.3791 -1.8587
H 0.4974 -2.1906 -0.5238
F -0.3262 -1.5208 -2.2133
C 0.8360 -1.7683 -1.4664
N 0.0125 0.2490 0.2227
O 1.9606 1.3615 -0.1728
C -1.7135 0.9711 1.7046
C -2.7707 0.6675 2.1950

Structure: C#CCNC(=O)NCF

20
C6H10N2O2
C 0.5425 2.4660 0.8608
H 0.9572 2.9259 1.7619
H 2.2725 -0.2783 0.9530
H 0.6114 -0.2055 -0.7977
N 0.2880 -0.3222 1.6159
O -1.1502 -1.9906 1.0575
H 0.5103 3.2014 0.0637
H 0.2483 -2.1185 -2.3643
C -0.4777 -1.8125 -1.6130
C -0.2906 -1.1987 0.7221
H -0.0373 -0.4345 2.5584
H 1.8569 0.7874 2.3218
H -0.9112 -2.7066 -1.1715
C -2.3811 -0.3430 -2.7779
C -1.5330 -1.0174 -2.2510
O 1.3768 1.4114 0.4140
H -0.4666 2.1100 1.0705
C 1.5127 0.3825 1.3674
H -3.1383 0.2421 -3.2372
N 0.2094 -1.0989 -0.5544

Structure: C#CCNC(=O)NCOC

15
C4H7N3O
H 0.1100 -0.7283 -0.8985
H -0.1718 1.1398 -3.1222
N -0.5068 0.9458 -2.1902
N 0.6217 -0.3242 -0.1323
C 0.8255 -1.0851 1.0787
H -2.3800 -2.3007 2.5575
N 0.2735 1.6608 -1.2657
O 1.0552 1.6899 0.8579
H -1.4801 1.2152 -2.1276
H 1.4720 -1.9372 0.8726
C -1.4680 -1.9587 2.1357
H 0.0793 2.6398 -1.1280
H 1.3405 -0.4314 1.7798
C -0.4298 -1.5611 1.6711
C 0.6588 1.0353 -0.0888

Structure: C#CCNC(=O)NN

19
C6H8N2O3
H -1.6196 -0.6591 2.1015
H 0.6687 -2.5166 -1.3121
O -2.7650 0.6566 0.8792
C -1.6051 2.6936 0.2998
N -0.6479 -0.4473 1.8913
H -0.9033 3.2754 0.8895
H -2.5744 3.1781 0.2619
C -0.1604 -1.4006 0.9675
C -1.7675 1.3196 0.8666
H 1.0142 0.0209 0.0876
O -0.5843 0.8855 1.4006
H 3.4557 -0.0258 -3.3083
C 2.8657 -0.5494 -2.5980
H -1.2135 2.6033 -0.7125
O -0.4623 -2.5673 1.0942
C 2.1954 -1.1563 -1.8029
H 2.0325 -2.5162 -0.2114
C 1.3920 -1.8717 -0.8160
N 0.6792 -0.9228 0.0214

Structure: C#CCNC(=O)NOC(C)=O

24
C10H10N2O2
H -1.9463 -0.5206 -2.1526
C -1.7371 0.8261 0.9526
H -3.7003 3.0977 -0.6404
C 3.7657 -0.8663 -0.7911
H -2.6737 2.6473 1.5647
C -3.0962 2.2148 -0.4922
H -3.3353 1.5071 -2.5076
H 4.6677 -1.4622 -2.7825
C 4.2432 -1.1779 -1.8519
N 1.7273 -0.6069 0.4741
H -0.6249 -2.3745 1.5326
C -2.8899 1.3219 -1.5406
C 3.1682 -0.4624 0.4824
O 1.6559 -1.9869 2.2941
C -1.5461 -0.0478 -0.1060
H 3.4428 0.5701 0.6995
H 1.2024 -0.3051 -0.3272
C 1.1147 -1.4054 1.3762
H 3.5418 -1.0852 1.2931
H -1.2887 0.6234 1.9115
O -0.7675 -1.1933 -0.0395
N -0.2888 -1.4607 1.2591
C -2.5199 1.9603 0.7449
C -2.1150 0.1867 -1.3532

Structure: C#CCNC(=O)NOc1ccccc1